Calculated reaction thermochemistry (isolated molecules, 298.15 K, from a machine-learned potential, ±0.03 eV):

reaction: reaction enthalpy (eV); Gibbs energy of reaction (eV)
CC(C)(C)C1CCC(C(N)=O)CC1 + chlorine (ClCl) → CC(C)(C)C1(Cl)CCC(C(N)=O)CC1 + hydrogen chloride (Cl): -1.380; -1.298
CC(C)(C)C1CCC(C2CC2)CC1 + hydrogen ([H][H]) → CCCC1CCC(C(C)(C)C)CC1: -1.527; -1.195
CC(C)(C)C1CCC(CCl)CC1 → C=C1CCC(C(C)(C)C)CC1 + hydrogen chloride (Cl): 0.594; 0.130